**Enthalpies of homolysis (computed, gas phase, 298.15 K, ±0.5 kcal/mol)**

CC(C)(C)CCOC1CCCC1C=O

bond	radicals formed	enthalpy of homolysis (kcal/mol)
C-C	methyl radical, [CH3] + C[C](C)CCOC1CCCC1C=O	85.9
C-C	tert-butyl radical, C[C](C)C + [CH2]COC1CCCC1C=O	86.7
C-C	[CH2]C(C)(C)C + [CH2]OC1CCCC1C=O	86.0
C-O	[CH2]CC(C)(C)C + [O]C1CCCC1C=O	84.9
C-O	CC(C)(C)CC[O] + O=CC1[CH]CCC1	84.6
C-C	CC(C)(C)CCOC1[CH]CCC1 + formyl radical, [CH]=O	81.3
C-H	[CH2]C(C)(C)CCOC1CCCC1C=O + hydrogen atom, [H]	101.7
C-H	CC(C)(C)[CH]COC1CCCC1C=O + hydrogen atom, [H]	99.6
C-H	CC(C)(C)C[CH]OC1CCCC1C=O + hydrogen atom, [H]	93.0
C-H	CC(C)(C)CCO[C]1CCCC1C=O + hydrogen atom, [H]	93.7
C-H	CC(C)(C)CCOC1[CH]CCC1C=O + hydrogen atom, [H]	98.5
C-H	CC(C)(C)CCOC1C[CH]CC1C=O + hydrogen atom, [H]	97.9
C-H	CC(C)(C)CCOC1CC[CH]C1C=O + hydrogen atom, [H]	97.1
C-H	CC(C)(C)CCOC1CCC[C]1C=O + hydrogen atom, [H]	88.4
C-H	CC(C)(C)CCOC1CCCC1[C]=O + hydrogen atom, [H]	89.2

CC(C)CNS(=O)(=O)c1cccc(N(C)C)c1

bond	radicals formed	enthalpy of homolysis (kcal/mol)
C-C	methyl radical, [CH3] + C[CH]CNS(=O)(=O)c1cccc(N(C)C)c1	89.1
C-C	isopropyl radical, C[CH]C + [CH2]NS(=O)(=O)c1cccc(N(C)C)c1	84.2
C-N	[CH2]C(C)C + CN(C)c1cccc(S([NH])(=O)=O)c1	90.4
N-S	CC(C)C[NH] + CN(C)c1cccc([S](=O)=O)c1	74.2
C-S	CC(C)CN[S](=O)=O + CN(C)c1c[c]ccc1	85.5
C-N	CC(C)CNS(=O)(=O)c1c[c]ccc1 + C[N]C	96.1
C-N	C[N]c1cccc(S(=O)(=O)NCC(C)C)c1 + methyl radical, [CH3]	71.3
C-H	[CH2]C(C)CNS(=O)(=O)c1cccc(N(C)C)c1 + hydrogen atom, [H]	101.9
C-H	C[C](C)CNS(=O)(=O)c1cccc(N(C)C)c1 + hydrogen atom, [H]	97.3
C-H	CC(C)[CH]NS(=O)(=O)c1cccc(N(C)C)c1 + hydrogen atom, [H]	95.1
N-H	CC(C)C[N]S(=O)(=O)c1cccc(N(C)C)c1 + hydrogen atom, [H]	102.0
C-H	CC(C)CNS(=O)(=O)c1[c]ccc(N(C)C)c1 + hydrogen atom, [H]	115.3
C-H	CC(C)CNS(=O)(=O)c1c[c]cc(N(C)C)c1 + hydrogen atom, [H]	112.5
C-H	CC(C)CNS(=O)(=O)c1cc[c]c(N(C)C)c1 + hydrogen atom, [H]	111.6
C-H	[CH2]N(C)c1cccc(S(=O)(=O)NCC(C)C)c1 + hydrogen atom, [H]	90.8
C-H	CC(C)CNS(=O)(=O)c1[c]c(N(C)C)ccc1 + hydrogen atom, [H]	112.8

OCC1CCC(CO)CC1

bond	radicals formed	enthalpy of homolysis (kcal/mol)
C-O	hydroxyl radical, [OH] + [CH2]C1CCC(CO)CC1	94.1
C-C	[CH2]O + OCC1CC[CH]CC1	85.9
O-H	[O]CC1CCC(CO)CC1 + hydrogen atom, [H]	104.3
C-H	O[CH]C1CCC(CO)CC1 + hydrogen atom, [H]	95.2
C-H	OC[C]1CCC(CO)CC1 + hydrogen atom, [H]	97.5
C-H	OCC1[CH]CC(CO)CC1 + hydrogen atom, [H]	99.4

CSCNC(=O)C(N)C=O

bond	radicals formed	enthalpy of homolysis (kcal/mol)
C-S	methyl radical, [CH3] + NC(C=O)C(=O)NC[S]	75.2
C-S	C[S] + [CH2]NC(=O)C(N)C=O	66.9
C-N	[CH2]SC + [NH]C(=O)C(N)C=O	94.5
C-N	CSC[NH] + NC([C]=O)C=O	102.0
C-C	CSCN[C]=O + N[CH]C=O	66.2
C-N	CSCNC(=O)[CH]C=O + amino radical, [NH2]	79.8
C-C	CSCNC(=O)[CH]N + formyl radical, [CH]=O	68.3
C-H	[CH2]SCNC(=O)C(N)C=O + hydrogen atom, [H]	94.5
C-H	CS[CH]NC(=O)C(N)C=O + hydrogen atom, [H]	91.1
N-H	CSC[N]C(=O)C(N)C=O + hydrogen atom, [H]	111.5
C-H	CSCNC(=O)[C](N)C=O + hydrogen atom, [H]	77.2
N-H	CSCNC(=O)C([NH])C=O + hydrogen atom, [H]	102.3
C-H	CSCNC(=O)C(N)[C]=O + hydrogen atom, [H]	93.4